**Electron affinities of radicals, calculated (gas phase, 298.15 K, ±0.6 kcal/mol)**

| radical | anion | electron affinity (kcal/mol) |
| --- | --- | --- |
| [CH2]C(=O)NC1CCCC2CC2(CCCc2ncco2)C1 | [CH2-]C(=O)NC1CCCC2CC2(CCCc2ncco2)C1 | 39.8 |
| CC(=O)[N]C1CCCC2CC2(CCCc2ncco2)C1 | CC(=O)[N-]C1CCCC2CC2(CCCc2ncco2)C1 | 67.6 |
| [CH2]C(=O)NC1CCCCCC1NC(=O)NC1CCCCC1 | [CH2-]C(=O)NC1CCCCCC1NC(=O)NC1CCCCC1 | 47.8 |
| CC(=O)[N]C1CCCCCC1NC(=O)NC1CCCCC1 | CC(=O)[N-]C1CCCCCC1NC(=O)NC1CCCCC1 | 76.6 |
| CC(=O)NC1CCCCCC1[N]C(=O)NC1CCCCC1 | CC(=O)NC1CCCCCC1[N-]C(=O)NC1CCCCC1 | 71.6 |
| CC(=O)NC1CCCCCC1NC(=O)[N]C1CCCCC1 | CC(=O)NC1CCCCCC1NC(=O)[N-]C1CCCCC1 | 70.2 |
| [CH2]C(=O)NC1CCCCCCC1 | [CH2-]C(=O)NC1CCCCCCC1 | 36.0 |
| CC(=O)[N]C1CCCCCCC1 | CC(=O)[N-]C1CCCCCCC1 | 63.0 |
| [CH2]C(=O)NC1CCCCCNC1 | [CH2-]C(=O)NC1CCCCCNC1 | 36.1 |
| CC(=O)[N]C1CCCCCNC1 | CC(=O)[N-]C1CCCCCNC1 | 62.7 |
| CC(=O)NC1CCCCC[N]C1 | CC(=O)NC1CCCCC[N-]C1 | 28.8 |
| [CH2]C(=O)NC1CCCCCSC1(C)C#Cc1c[nH]c(C(F)F)n1 | [CH2-]C(=O)NC1CCCCCSC1(C)C#Cc1c[nH]c(C(F)F)n1 | 47.0 |
| CC(=O)[N]C1CCCCCSC1(C)C#Cc1c[nH]c(C(F)F)n1 | CC(=O)[N-]C1CCCCCSC1(C)C#Cc1c[nH]c(C(F)F)n1 | 73.9 |
| CC(=O)NC1CCCCCSC1(C)C#CC1=C[N]C(C(F)F)=N1 | CC(=O)NC1CCCCCSC1(C)C#Cc1c[n-]c(C(F)F)n1 | 81.8 |
| [CH2]C(=O)NC1CCCCNCC1 | [CH2-]C(=O)NC1CCCCNCC1 | 34.9 |
| CC(=O)[N]C1CCCCNCC1 | CC(=O)[N-]C1CCCCNCC1 | 61.4 |
| [CH2]C(=O)NC1CCCCOC1 | [CH2-]C(=O)NC1CCCCOC1 | 38.7 |
| CC(=O)[N]C1CCCCOC1 | CC(=O)[N-]C1CCCCOC1 | 66.5 |